# Tautomers, computed (isolated molecules, 298.15 K, from a machine-learned potential, ±1.4 kJ/mol)

tautomer A,tautomer B,ΔH (A to B) (kJ/mol),ΔG (A to B) (kJ/mol)
N#CCC(=O)CC=O,N#CC=C(O)C=CO,28,32
N#CCC(=O)CC=O,N#CC=C(O)CC=O,14,16
N#CCC(=O)CC=O,N#CCC(=O)C=CO,-17,-13
N#CCC(=O)CC=O,N#CCC(O)=CC=O,-15,-10
N#CCC(=O)CCl,N#CC=C(O)CCl,10,12
N#CCC(=O)CCl,N#CCC(O)=CCl,21,23
N#CCC(=O)CO,N#CCC(O)C=O,8,9
N#CCC(=O)CO,N#CC=C(O)CO,21,21
N#CCC(=O)CO,N#CCC(O)=CO,30,29